Calculated reaction energies (gas phase, 298.15 K, ±0.04 eV):

reaction: type; reaction enthalpy (eV)
CC(=O)NCC(=O)c1cccc(C(C)=O)c1 + C#N → CC(=O)NCC(=O)c1cccc(C(C)(O)C#N)c1: addition of hydrogen cyanide to the carbonyl group; -0.292
CC(=O)NCC(=O)c1cccc(C(C)=O)c1 + O → CC(=O)O + CC(=O)c1cccc(C(=O)CN)c1: hydrolysis of the C(=O)-N bond; 0.288
CC(=O)c1cccc(NC(=O)C[N+](=O)[O-])c1 + ClCl → O=C(C[N+](=O)[O-])Nc1cccc(C(=O)CCl)c1 + Cl: chlorination of a saturated carbon; -1.035
CC(=O)c1cccc(NC(=O)C[N+](=O)[O-])c1 + O → CC(=O)c1cccc(N)c1 + O=C(O)C[N+](=O)[O-]: hydrolysis of the C(=O)-N bond; 0.222
CC(=O)NCSCCc1ccccc1 + ClCl → CC(=O)NCSCCc1cccc(Cl)c1 + Cl: chlorination of the aromatic ring; -1.345
CC(=O)NCSCCc1ccccc1 + C → CC + O=CNCSCCc1ccccc1: exchange of groups with methane; 0.351